Calculated positions (Å) and forces (kJ/mol/Å, ±0.9), a distorted molecule. Atoms in the order of the SMILES, hydrogens last

**CC(=O)CC[C@@H](CC=O)C(F)(F)F**

Energy above the relaxed shape: 511.8 kJ/mol

atom	x (Å)	y (Å)	z (Å)	Fx (kJ/mol/Å)	Fy (kJ/mol/Å)	Fz (kJ/mol/Å)
C1	-2.147	-0.149	-2.305	130.9	-231.7	176.1
C2	-1.237	0.535	-1.259	-110.2	102.9	-19.6
O3	-0.471	1.426	-1.593	-15.9	-65.3	18.5
C4	-1.468	0.166	0.209	-230.5	-478.7	-198.3
C5	-0.487	0.599	1.229	663.6	-22.7	-1370.8
C6	0.914	-0.359	1.190	-332.9	718.6	-290.9
C7	1.661	0.114	-0.298	324.7	-19.9	1067.8
C8	1.496	-0.857	-1.196	-293.3	-174.9	-724.8
O9	0.627	-1.725	-1.222	120.8	-25.5	65.4
C10	1.562	0.142	2.433	-31.4	43.0	-6.5
F11	2.578	-0.625	2.556	380.6	-56.9	84.8
F12	1.965	1.544	2.495	-111.9	-342.5	-23.0
F13	0.825	-0.169	3.518	-37.1	128.5	-12.0
H14	-3.141	-0.334	-1.963	-70.4	17.8	67.5
H15	-2.221	0.344	-3.210	30.8	116.4	-158.4
H16	-1.776	-1.206	-2.484	-3.2	116.9	10.5
H17	-2.561	0.269	0.430	78.6	86.2	0.3
H18	-1.635	-1.103	0.045	106.2	286.9	80.5
H19	-0.180	1.610	0.830	-11.4	-78.2	105.5
H20	-0.798	0.597	2.044	-488.0	22.3	1247.0
H21	0.570	-1.333	1.176	6.4	-196.3	36.1
H22	1.674	1.160	-0.397	-38.2	91.1	-92.2
H23	2.729	-0.135	0.166	-108.3	66.2	-136.7
H24	1.911	-0.521	-2.209	39.9	-104.0	73.3